Computed positions (Å) and forces (eV/Å, ±0.009), one bond to hydrogen stretched or pressed. Atoms in the order of the SMILES, hydrogens last

molecule               bond    relaxed length (Å)  length (Å)  force on H, away from its neighbour (eV/Å)  energy above the relaxed shape (eV)
C=CCCC(=O)SC[C@H]1CO1  C8–H20  1.089               1.306       -3.946                                      0.528

## C=CCCC(=O)SC[C@H]1CO1

C1: at (1.545, -3.047, 0.102); force (-0.020, -0.006, -0.038)
C2: at (0.824, -2.783, -0.986); force (0.010, 0.006, 0.036)
C3: at (-0.649, -2.517, -0.971); force (0.007, -0.001, 0.027)
C4: at (-0.971, -1.078, -1.384); force (-0.009, 0.028, -0.013)
C5: at (-0.438, -0.099, -0.362); force (0.006, -0.002, -0.009)
O6: at (-0.665, -0.190, 0.819); force (0.002, 0.003, 0.038)
S7: at (0.565, 1.178, -1.073); force (0.105, 0.087, 0.017)
C8: at (0.984, 2.111, 0.414); force (3.034, 1.406, -0.685)
C9: at (-0.033, 3.168, 0.724); force (0.222, 0.136, -0.093)
C10: at (-1.086, 2.931, 1.707); force (0.043, -0.037, 0.033)
O11: at (0.063, 3.729, 2.031); force (-0.041, -0.014, -0.017)
H12: at (1.081, -3.101, 1.078); force (-0.005, 0.005, 0.014)
H13: at (2.610, -3.217, 0.045); force (0.011, 0.003, -0.001)
H14: at (1.318, -2.723, -1.951); force (0.005, -0.004, -0.009)
H15: at (-1.159, -3.193, -1.659); force (-0.011, -0.009, -0.011)
H16: at (-1.047, -2.695, 0.028); force (0.002, 0.002, -0.008)
H17: at (-2.052, -0.932, -1.429); force (0.007, -0.003, 0.002)
H18: at (-0.561, -0.851, -2.368); force (0.004, -0.003, -0.008)
H19: at (1.062, 1.404, 1.239); force (0.182, 0.058, 0.000)
H20: at (2.154, 2.647, 0.190); force (-3.531, -1.615, 0.705)
H21: at (-0.211, 3.896, -0.062); force (-0.006, -0.036, 0.027)
H22: at (-1.127, 1.967, 2.195); force (-0.007, -0.004, 0.012)
H23: at (-2.013, 3.484, 1.638); force (-0.007, -0.002, -0.017)